One bond to hydrogen stretched or pressed: computed positions (Å) and forces (eV/Å, ±0.009); atoms in the order of the SMILES, hydrogens last

| molecule | bond | relaxed length (Å) | length (Å) | force on H, away from its neighbour (eV/Å) | energy above the relaxed shape (eV) |
| --- | --- | --- | --- | --- | --- |
| C[Si](C)(C)C[C@@](N)(C#N)CN | C3–H17 | 1.09 | 1.42 | -4.44 | 0.97 |
| C#Cc1ccnc(CCl)n1 | C4–H12 | 1.08 | 1.00 | 3.97 | 0.16 |
| CSc1ccc(S)o1 | C1–H9 | 1.08 | 0.95 | 6.47 | 0.37 |
| CP(C)[C@@](N)(O)COc1ccccc1 | C14–H30 | 1.09 | 1.00 | 3.93 | 0.16 |
| CO/C=C/C=C\C=C\CCO | C9–H21 | 1.09 | 1.01 | 3.65 | 0.15 |
| CC(=O)NCC(O)(O)c1ccc(C#N)cc1 | C5–H21 | 1.08 | 1.00 | 3.77 | 0.15 |
| C#C[C@@H](Cl)CC(F)F | C5–H11 | 1.08 | 0.96 | 6.41 | 0.37 |

C[Si](C)(C)C[C@@](N)(C#N)CN

| atom | x (Å) | y (Å) | z (Å) | Fx (eV/Å) | Fy (eV/Å) | Fz (eV/Å) |
| --- | --- | --- | --- | --- | --- | --- |
| C1 | 1.46 | 2.28 | -0.42 | -0.02 | -0.01 | -0.03 |
| Si2 | 1.14 | 0.87 | 0.75 | 0.21 | 0.22 | 0.09 |
| C3 | -0.12 | 1.41 | 2.03 | 1.52 | 2.59 | 2.00 |
| C4 | 2.73 | 0.38 | 1.61 | 0.00 | -0.02 | -0.03 |
| C5 | 0.57 | -0.65 | -0.22 | -0.04 | -0.04 | 0.02 |
| C6 | -0.91 | -0.82 | -0.57 | 0.01 | -0.02 | 0.02 |
| N7 | -1.69 | -1.15 | 0.61 | 0.03 | 0.02 | -0.01 |
| C8 | -1.42 | 0.41 | -1.24 | -0.02 | 0.02 | -0.03 |
| N9 | -1.83 | 1.36 | -1.76 | 0.01 | -0.02 | 0.02 |
| C10 | -1.09 | -1.97 | -1.57 | 0.02 | -0.01 | 0.00 |
| N11 | -2.50 | -2.16 | -1.89 | -0.03 | 0.01 | -0.03 |
| H12 | 1.83 | 3.16 | 0.12 | -0.01 | -0.02 | 0.00 |
| H13 | 2.21 | 2.01 | -1.17 | -0.01 | 0.00 | 0.01 |
| H14 | 0.55 | 2.57 | -0.95 | 0.02 | 0.00 | 0.01 |
| H15 | -1.05 | 1.74 | 1.56 | 0.10 | 0.34 | 0.22 |
| H16 | -0.34 | 0.62 | 2.74 | 0.06 | 0.15 | 0.13 |
| H17 | 0.43 | 2.47 | 2.79 | -1.80 | -3.24 | -2.45 |
| H18 | 3.47 | 0.03 | 0.89 | -0.02 | 0.00 | 0.02 |
| H19 | 3.16 | 1.23 | 2.14 | -0.02 | 0.00 | 0.00 |
| H20 | 2.55 | -0.41 | 2.34 | 0.01 | 0.00 | 0.00 |
| H21 | 1.16 | -0.67 | -1.14 | 0.00 | 0.02 | 0.02 |
| H22 | 0.84 | -1.55 | 0.35 | 0.00 | 0.01 | 0.00 |
| H23 | -2.62 | -1.41 | 0.32 | -0.02 | -0.01 | 0.00 |
| H24 | -1.75 | -0.36 | 1.24 | -0.01 | 0.00 | 0.00 |
| H25 | -0.46 | -1.77 | -2.45 | 0.00 | 0.00 | 0.00 |
| H26 | -0.72 | -2.87 | -1.07 | 0.00 | 0.01 | 0.00 |
| H27 | -2.66 | -3.08 | -2.27 | 0.00 | 0.01 | 0.00 |
| H28 | -2.81 | -1.48 | -2.58 | 0.01 | -0.02 | 0.02 |

C#Cc1ccnc(CCl)n1

| atom | x (Å) | y (Å) | z (Å) | Fx (eV/Å) | Fy (eV/Å) | Fz (eV/Å) |
| --- | --- | --- | --- | --- | --- | --- |
| C1 | -2.47 | -2.37 | -1.25 | -0.01 | -0.01 | 0.00 |
| C2 | -1.63 | -1.66 | -0.73 | -0.01 | -0.01 | 0.00 |
| C3 | -0.64 | -0.86 | -0.09 | 0.04 | 0.06 | 0.00 |
| C4 | 0.04 | -1.33 | 1.03 | 0.74 | 3.49 | -1.45 |
| C5 | 0.97 | -0.48 | 1.60 | 0.00 | 0.03 | -0.03 |
| N6 | 1.24 | 0.73 | 1.10 | 0.00 | 0.03 | -0.01 |
| C7 | 0.54 | 1.08 | 0.01 | 0.01 | -0.02 | 0.01 |
| C8 | 0.84 | 2.42 | -0.58 | -0.01 | 0.02 | -0.01 |
| Cl9 | 2.17 | 2.26 | -1.77 | 0.00 | -0.01 | 0.00 |
| N10 | -0.39 | 0.35 | -0.61 | -0.01 | 0.02 | -0.01 |
| H11 | -3.20 | -2.97 | -1.71 | 0.01 | 0.01 | 0.00 |
| H12 | -0.15 | -2.23 | 1.41 | -0.75 | -3.60 | 1.50 |
| H13 | 1.53 | -0.77 | 2.48 | -0.01 | 0.00 | -0.01 |
| H14 | -0.02 | 2.80 | -1.11 | 0.01 | 0.00 | 0.01 |
| H15 | 1.19 | 3.11 | 0.19 | 0.00 | -0.01 | 0.00 |

CSc1ccc(S)o1

| atom | x (Å) | y (Å) | z (Å) | Fx (eV/Å) | Fy (eV/Å) | Fz (eV/Å) |
| --- | --- | --- | --- | --- | --- | --- |
| C1 | 1.49 | 1.56 | -1.58 | -1.67 | -4.09 | 4.33 |
| S2 | -0.25 | 1.19 | -1.89 | -0.02 | -0.05 | 0.06 |
| C3 | -0.56 | 0.08 | -0.59 | -0.01 | 0.03 | 0.01 |
| C4 | -0.98 | -1.21 | -0.60 | -0.02 | -0.03 | -0.01 |
| C5 | -1.13 | -1.60 | 0.76 | 0.02 | 0.03 | 0.00 |
| C6 | -0.78 | -0.51 | 1.51 | -0.01 | -0.03 | 0.00 |
| S7 | -0.78 | -0.25 | 3.23 | 0.01 | 0.00 | 0.00 |
| O8 | -0.45 | 0.53 | 0.69 | 0.00 | -0.01 | -0.03 |
| H9 | 1.76 | 2.19 | -2.24 | 1.77 | 4.28 | -4.52 |
| H10 | 2.09 | 0.66 | -1.67 | -0.03 | -0.06 | 0.08 |
| H11 | 1.61 | 2.00 | -0.59 | -0.03 | -0.08 | 0.06 |
| H12 | -1.14 | -1.81 | -1.48 | 0.00 | 0.01 | 0.01 |
| H13 | -1.45 | -2.55 | 1.15 | 0.00 | -0.01 | 0.01 |
| H14 | 0.54 | -0.36 | 3.40 | -0.01 | 0.00 | 0.00 |

CP(C)[C@@](N)(O)COc1ccccc1

| atom | x (Å) | y (Å) | z (Å) | Fx (eV/Å) | Fy (eV/Å) | Fz (eV/Å) |
| --- | --- | --- | --- | --- | --- | --- |
| C1 | 1.93 | -0.49 | 3.84 | 0.01 | 0.02 | -0.02 |
| P2 | 2.10 | 0.23 | 2.15 | 0.00 | 0.00 | 0.02 |
| C3 | 1.56 | 1.94 | 2.53 | 0.00 | -0.02 | -0.02 |
| C4 | 0.53 | -0.46 | 1.40 | 0.02 | 0.03 | 0.01 |
| N5 | 0.61 | -1.90 | 1.46 | -0.02 | -0.01 | -0.04 |
| O6 | -0.61 | 0.07 | 2.08 | -0.02 | 0.00 | -0.01 |
| C7 | 0.48 | -0.05 | -0.06 | 0.01 | 0.02 | -0.02 |
| O8 | -0.76 | -0.54 | -0.57 | -0.01 | -0.01 | -0.01 |
| C9 | -1.06 | -0.25 | -1.87 | -0.09 | -0.02 | -0.07 |
| C10 | -2.30 | -0.72 | -2.32 | 0.00 | -0.02 | 0.04 |
| C11 | -2.70 | -0.47 | -3.62 | 0.02 | 0.01 | -0.03 |
| C12 | -1.87 | 0.23 | -4.49 | 0.02 | 0.01 | 0.02 |
| C13 | -0.64 | 0.69 | -4.04 | -0.11 | -0.04 | -0.03 |
| C14 | -0.23 | 0.45 | -2.73 | -3.34 | -1.27 | -1.11 |
| H15 | 2.19 | -1.55 | 3.82 | 0.00 | -0.01 | 0.00 |
| H16 | 2.64 | 0.01 | 4.49 | 0.00 | 0.00 | 0.00 |
| H17 | 0.92 | -0.36 | 4.23 | -0.01 | 0.00 | 0.01 |
| H18 | 0.64 | 1.96 | 3.10 | 0.00 | 0.00 | 0.00 |
| H19 | 2.36 | 2.43 | 3.09 | 0.01 | 0.00 | 0.02 |
| H20 | 1.42 | 2.50 | 1.60 | 0.00 | 0.01 | -0.01 |
| H21 | 0.48 | -2.22 | 2.41 | 0.00 | -0.01 | 0.02 |
| H22 | -0.12 | -2.31 | 0.89 | 0.02 | 0.00 | 0.01 |
| H23 | -1.38 | -0.13 | 1.54 | 0.00 | 0.00 | 0.01 |
| H24 | 0.50 | 1.04 | -0.14 | 0.00 | -0.01 | 0.00 |
| H25 | 1.32 | -0.48 | -0.60 | 0.00 | 0.00 | -0.01 |
| H26 | -2.93 | -1.26 | -1.63 | -0.01 | 0.00 | -0.01 |
| H27 | -3.65 | -0.84 | -3.96 | -0.01 | 0.00 | 0.00 |
| H28 | -2.18 | 0.42 | -5.51 | -0.01 | 0.00 | 0.00 |
| H29 | 0.02 | 1.24 | -4.70 | 0.01 | 0.00 | 0.00 |
| H30 | 0.66 | 0.78 | -2.42 | 3.50 | 1.31 | 1.21 |

CO/C=C/C=C\C=C\CCO

| atom | x (Å) | y (Å) | z (Å) | Fx (eV/Å) | Fy (eV/Å) | Fz (eV/Å) |
| --- | --- | --- | --- | --- | --- | --- |
| C1 | 2.11 | 3.17 | 1.11 | 0.00 | 0.03 | 0.00 |
| O2 | 3.19 | 2.73 | 0.31 | 0.01 | -0.01 | -0.01 |
| C3 | 2.99 | 1.58 | -0.37 | 0.01 | 0.03 | 0.01 |
| C4 | 1.88 | 0.82 | -0.39 | -0.03 | 0.00 | 0.02 |
| C5 | 1.85 | -0.39 | -1.18 | 0.02 | -0.01 | -0.02 |
| C6 | 0.80 | -1.24 | -1.30 | -0.01 | 0.01 | 0.01 |
| C7 | -0.50 | -1.08 | -0.68 | 0.01 | -0.02 | -0.02 |
| C8 | -1.49 | -1.97 | -0.81 | 0.06 | -0.03 | 0.04 |
| C9 | -2.86 | -1.86 | -0.21 | 2.25 | -0.64 | 2.49 |
| C10 | -3.00 | -0.80 | 0.87 | 0.02 | -0.05 | 0.05 |
| O11 | -2.21 | -1.09 | 2.01 | 0.01 | 0.02 | 0.03 |
| H12 | 2.43 | 4.09 | 1.58 | 0.00 | -0.02 | -0.01 |
| H13 | 1.23 | 3.37 | 0.49 | 0.00 | 0.00 | 0.00 |
| H14 | 1.86 | 2.44 | 1.87 | 0.00 | -0.01 | 0.01 |
| H15 | 3.87 | 1.32 | -0.94 | 0.01 | 0.00 | 0.00 |
| H16 | 1.02 | 1.10 | 0.19 | 0.01 | -0.01 | -0.01 |
| H17 | 2.76 | -0.64 | -1.72 | -0.02 | 0.01 | 0.01 |
| H18 | 0.92 | -2.11 | -1.93 | 0.00 | -0.01 | -0.01 |
| H19 | -0.66 | -0.18 | -0.08 | 0.00 | 0.02 | 0.02 |
| H20 | -1.31 | -2.85 | -1.42 | 0.01 | 0.01 | 0.00 |
| H21 | -3.53 | -1.67 | -0.94 | -2.41 | 0.70 | -2.65 |
| H22 | -3.14 | -2.83 | 0.21 | 0.05 | -0.02 | 0.06 |
| H23 | -2.75 | 0.18 | 0.46 | 0.01 | 0.01 | 0.00 |
| H24 | -4.03 | -0.77 | 1.22 | 0.02 | 0.00 | -0.01 |
| H25 | -1.34 | -1.33 | 1.71 | -0.01 | 0.00 | 0.00 |

CC(=O)NCC(O)(O)c1ccc(C#N)cc1

| atom | x (Å) | y (Å) | z (Å) | Fx (eV/Å) | Fy (eV/Å) | Fz (eV/Å) |
| --- | --- | --- | --- | --- | --- | --- |
| C1 | -1.57 | -4.42 | -0.89 | 0.01 | -0.02 | -0.03 |
| C2 | -0.95 | -3.25 | -0.17 | 0.04 | 0.05 | 0.03 |
| O3 | -1.05 | -3.12 | 1.05 | 0.00 | -0.01 | -0.05 |
| N4 | -0.28 | -2.36 | -0.94 | -0.07 | -0.09 | -0.04 |
| C5 | 0.36 | -1.18 | -0.40 | -2.12 | 1.00 | -2.71 |
| C6 | -0.61 | -0.10 | 0.10 | -0.07 | 0.00 | -0.06 |
| O7 | -1.59 | 0.02 | -0.91 | 0.01 | 0.01 | 0.02 |
| O8 | -1.18 | -0.42 | 1.33 | 0.04 | 0.02 | -0.03 |
| C9 | 0.15 | 1.21 | 0.28 | 0.00 | 0.02 | 0.01 |
| C10 | 0.37 | 2.04 | -0.82 | -0.01 | -0.02 | 0.03 |
| C11 | 1.09 | 3.21 | -0.68 | 0.01 | 0.02 | -0.04 |
| C12 | 1.60 | 3.57 | 0.56 | 0.00 | 0.00 | 0.00 |
| C13 | 2.35 | 4.78 | 0.71 | 0.03 | 0.05 | 0.01 |
| N14 | 2.95 | 5.76 | 0.83 | -0.02 | -0.04 | -0.01 |
| C15 | 1.39 | 2.74 | 1.67 | -0.02 | -0.02 | -0.01 |
| C16 | 0.67 | 1.57 | 1.52 | 0.01 | 0.00 | -0.02 |
| H17 | -1.28 | -4.48 | -1.93 | -0.01 | 0.00 | 0.03 |
| H18 | -1.29 | -5.33 | -0.37 | 0.00 | 0.00 | -0.01 |
| H19 | -2.66 | -4.32 | -0.82 | 0.00 | 0.00 | 0.00 |
| H20 | -0.39 | -2.43 | -1.93 | -0.01 | 0.01 | 0.00 |
| H21 | 0.95 | -1.44 | 0.37 | 2.23 | -0.99 | 2.88 |
| H22 | 0.98 | -0.76 | -1.19 | -0.03 | 0.02 | -0.04 |
| H23 | -2.30 | 0.55 | -0.53 | 0.00 | 0.01 | 0.00 |
| H24 | -1.23 | -1.40 | 1.39 | -0.01 | -0.03 | 0.01 |
| H25 | -0.05 | 1.77 | -1.78 | 0.00 | 0.00 | -0.01 |
| H26 | 1.26 | 3.86 | -1.53 | -0.01 | -0.01 | 0.02 |
| H27 | 1.79 | 3.02 | 2.63 | 0.01 | 0.01 | 0.01 |
| H28 | 0.48 | 0.93 | 2.37 | 0.00 | 0.00 | 0.01 |

C#C[C@@H](Cl)CC(F)F

| atom | x (Å) | y (Å) | z (Å) | Fx (eV/Å) | Fy (eV/Å) | Fz (eV/Å) |
| --- | --- | --- | --- | --- | --- | --- |
| C1 | 2.09 | -1.81 | -1.24 | 0.04 | -0.05 | -0.03 |
| C2 | 1.52 | -0.93 | -0.64 | -0.05 | 0.06 | 0.03 |
| C3 | 0.80 | 0.11 | 0.07 | 0.05 | -0.02 | 0.14 |
| Cl4 | 1.33 | 1.73 | -0.52 | -0.01 | 0.01 | -0.01 |
| C5 | -0.70 | -0.04 | -0.09 | 1.49 | -0.72 | 5.85 |
| C6 | -1.48 | 0.94 | 0.75 | 0.06 | -0.05 | 0.15 |
| F7 | -1.17 | 0.76 | 2.07 | -0.01 | 0.03 | 0.01 |
| F8 | -2.80 | 0.71 | 0.61 | 0.00 | -0.01 | -0.03 |
| H9 | 2.60 | -2.58 | -1.76 | 0.00 | -0.01 | -0.01 |
| H10 | 1.07 | 0.09 | 1.13 | 0.01 | 0.00 | -0.02 |
| H11 | -0.95 | 0.07 | -1.01 | -1.60 | 0.74 | -6.16 |
| H12 | -0.99 | -1.04 | 0.23 | 0.03 | 0.01 | 0.10 |
| H13 | -1.29 | 1.99 | 0.51 | 0.00 | 0.01 | -0.01 |